**Conformers, calculated (gas phase, atoms numbered as in the SMILES, hydrogens last, ±0.4 kJ/mol)**

**CC(=O)Nc1c[nH]c(N)n1**

conformer: shape | energy above the lowest (kJ/mol)
1: C1-C2-N4-C5 -176°; C2-N4-C5-C6 -2°; N7-C8-N9-H17 -179° | 0.0
2: C1-C2-N4-C5 -1°; C2-N4-C5-C6 1°; N7-C8-N9-H17 177° | 16.3
3: C1-C2-N4-C5 1°; C2-N4-C5-C6 176°; N7-C8-N9-H17 178° | 22.4

**O=C(O)c1ccc(B(O)O)o1**

1: O1-C2-O3-H12 0°; O1-C2-C4-C5 180°; C6-C7-B8-O9 -180°; C7-B8-O9-H15 0°; C7-B8-O10-H16 -180° | 0.0
2: O1-C2-O3-H12 0°; O1-C2-C4-C5 0°; C6-C7-B8-O9 179°; C7-B8-O9-H15 0°; C7-B8-O10-H16 180° | 0.8
3: O1-C2-O3-H12 0°; O1-C2-C4-C5 -1°; C6-C7-B8-O9 180°; C7-B8-O9-H15 180°; C7-B8-O10-H16 -180° | 21.2
4: O1-C2-O3-H12 180°; O1-C2-C4-C5 0°; C6-C7-B8-O9 1°; C7-B8-O9-H15 -180°; C7-B8-O10-H16 180° | 24.6

**CNc1scc2cc(C)c(C)c(F)c12**

1: C1-N2-C3-S4 -23° | 0.0
2: C1-N2-C3-S4 105° | 12.5